# Proton affinity by substituent (computed, gas phase, 298.15 K, ±0.5 kcal/mol)

substituent	molecule	product	proton affinity (kcal/mol)
cyano	CSc1ccnc(C#N)n1	CSc1ccnc(C#N)[nH+]1	203.2
nitro	CSc1ccnc([N+](=O)[O-])n1	CSc1ccnc([N+](=O)[O-])[nH+]1	205.1
trifluoromethyl	CSc1ccnc(C(F)(F)F)n1	CSc1ccnc(C(F)(F)F)[nH+]1	207.5
carboxy	CSc1ccnc(C(=O)O)n1	CSc1ccnc(C(=O)O)[nH+]1	214.5
H	CSc1ccncn1	CSc1ccnc[nH+]1	215.5
ethynyl	C#Cc1nccc(SC)n1	C#Cc1nccc(SC)[nH+]1	216.8
4-chlorophenyl	CSc1ccnc(-c2ccc(Cl)cc2)n1	CSc1ccnc(-c2ccc(Cl)cc2)[nH+]1	219.4
methoxy	COc1nccc(SC)n1	COc1nccc(SC)[nH+]1	221.8
cyclopropyl	CSc1ccnc(C2CC2)n1	CSc1ccnc(C2CC2)[nH+]1	222.2
carbamoyl	CSc1ccnc(C(N)=O)n1	CSc1ccnc(C(N)=O)[nH+]1	223.0
4-methoxyphenyl	COc1ccc(-c2nccc(SC)n2)cc1	COc1ccc(-c2nccc(SC)[nH+]2)cc1	224.4
acetamido	CSc1ccnc(NC(C)=O)n1	CSc1ccnc(NC(C)=O)[nH+]1	228.4